Distorted molecules: computed positions (Å) and forces (kcal/mol/Å, ±0.2); atoms in the order of the SMILES, hydrogens last

## C=CC/C(CF)=N/O

Energy above the relaxed shape: 34.9 kcal/mol

atom x y z Fx Fy Fz
C1 -0.049 -0.987 2.457 65.0 31.0 -18.2
C2 -0.639 -0.340 1.484 -80.9 54.4 -33.4
C3 -0.137 0.961 0.657 -4.7 -86.8 31.8
C4 -0.057 0.489 -0.780 73.5 -0.1 95.6
C5 1.057 -0.436 -1.096 -22.3 -39.2 -128.4
F6 2.059 -0.561 -0.228 6.3 1.3 28.2
N7 -0.913 0.968 -1.505 -61.6 26.2 -83.4
O8 -0.802 0.500 -2.864 124.9 -107.6 104.8
H9 1.018 -0.704 2.610 -19.4 -16.5 9.9
H10 -0.534 -1.772 2.933 -10.5 -27.0 23.7
H11 -1.781 -0.518 1.357 46.5 2.1 -4.5
H12 0.830 1.151 1.116 1.3 14.1 -9.1
H13 -0.892 1.707 0.785 -1.6 13.9 0.1
H14 0.557 -1.456 -1.396 25.0 33.4 24.0
H15 1.512 -0.130 -2.143 -18.9 -6.8 46.3
H16 -1.358 0.997 -3.279 -122.6 107.6 -87.2

## N#Cc1ccc(CC(=S)CN)cc1

Energy above the relaxed shape: 6.5 kcal/mol

atom x y z Fx Fy Fz
N1 1.595 1.433 -4.939 17.0 14.9 -92.6
C2 1.395 1.248 -3.848 -19.2 -16.4 107.0
C3 1.127 1.035 -2.431 8.6 5.9 -34.8
C4 1.852 0.081 -1.740 19.7 -13.6 -1.9
C5 1.609 -0.117 -0.390 3.8 -9.1 16.3
C6 0.640 0.641 0.264 -1.1 -16.9 17.0
C7 0.277 0.414 1.747 18.7 -18.8 -20.1
C8 -1.054 -0.269 1.873 -3.1 -3.5 -5.6
S9 -2.389 0.565 2.249 -3.3 -1.3 1.1
C10 -1.040 -1.771 1.577 -2.2 13.9 9.9
N11 -2.297 -2.464 1.575 12.3 -4.7 -37.6
C12 -0.071 1.552 -0.483 -45.9 41.8 44.4
C13 0.164 1.804 -1.799 10.8 -14.8 -4.1
H14 2.649 -0.484 -2.246 -13.4 6.7 5.4
H15 2.164 -0.869 0.183 -2.7 7.3 -8.4
H16 1.052 -0.227 2.182 -1.2 -0.8 -1.4
H17 0.280 1.321 2.307 -2.4 17.4 3.6
H18 -0.371 -2.193 2.333 0.2 -4.1 -2.7
H19 -0.570 -1.905 0.606 5.0 -0.8 -1.9
H20 -2.786 -2.342 2.414 -15.5 5.9 33.3
H21 -2.887 -2.058 0.855 0.8 -3.5 2.5
H22 -0.863 2.165 0.050 22.9 -19.2 -16.1
H23 -0.382 2.552 -2.305 -9.8 13.3 -13.4